Conformers (calculated, gas phase, atoms numbered as in the SMILES, hydrogens last, machine-learned potential, ±0.1 kcal/mol):

**FC(F)[C@H]1NCC[C@H]2CCC[C@H]21**

| conformer | shape | energy above the lowest (kcal/mol) |
| --- | --- | --- |
| 1 | F1-C2-C4-N5 -62°; C2 on C4 equatorial; C9 on C8 equatorial; C11 on C12 axial | 0.00 |
| 2 | F1-C2-C4-N5 61°; C2 on C4 equatorial; C9 on C8 equatorial; C11 on C12 axial | 0.90 |
| 3 | F1-C2-C4-N5 -176°; C2 on C4 equatorial; C9 on C8 equatorial; C11 on C12 axial | 1.65 |
| 4 | F1-C2-C4-N5 163°; C2 on C4 axial; C9 on C8 axial; C11 on C12 equatorial | 4.23 |
| 5 | F1-C2-C4-N5 180° | 4.87 |

**FC(F)[C@H]1NCC[C@H]2CCC[C@@H]21**

| conformer | shape | energy above the lowest (kcal/mol) |
| --- | --- | --- |
| 1 | F1-C2-C4-N5 57°; C2 on C4 equatorial; C9 on C8 equatorial; C11 on C12 equatorial | 0.00 |
| 2 | F1-C2-C4-N5 56°; C2 on C4 equatorial; C9 on C8 equatorial; C11 on C12 equatorial | 1.45 |
| 3 | F1-C2-C4-N5 60°; C2 on C4 equatorial; C9 on C8 equatorial; C11 on C12 equatorial | 2.31 |
| 4 | F1-C2-C4-N5 -180°; C2 on C4 equatorial; C9 on C8 equatorial; C11 on C12 equatorial | 3.43 |
| 5 | F1-C2-C4-N5 175° | 5.80 |

**FC(F)[C@H]1NCC[C@@H]2Sc3nnccc3C[C@H]21**

| conformer | shape | energy above the lowest (kcal/mol) |
| --- | --- | --- |
| 1 | F1-C2-C4-N5 41°; C2 on C4 axial; S9 on C8 equatorial; C16 on C17 equatorial | 0.00 |
| 2 | F1-C2-C4-N5 158°; C2 on C4 axial; S9 on C8 equatorial; C16 on C17 equatorial | 0.94 |
| 3 | F1-C2-C4-N5 61° | 3.59 |
| 4 | F1-C2-C4-N5 -80° | 4.30 |
| 5 | F1-C2-C4-N5 168° | 5.00 |